# Electron affinities of radicals, calculated (isolated molecules, 298.15 K, ±0.02 eV)

{"radical": "[CH2]C(=O)N1CCC(C=C)CC1", "anion": "C=CC1CCN(C([CH2-])=O)CC1", "electron_affinity_ev": 1.676}
{"radical": "C=CC1CCN(C([O])=O)CC1", "anion": "C=CC1CCN(C(=O)[O-])CC1", "electron_affinity_ev": 3.358}